Enthalpies of homolysis, computed (gas phase, 298.15 K, some bonds left out, machine-learned potential, ±2 kJ/mol)

FC(F)(F)CC=CBr

| bond | radicals formed | enthalpy of homolysis (kJ/mol) |
| --- | --- | --- |
| C-F | [F] (fluorine atom) + F[C](F)CC=CBr | 534.4 |
| C-C | F[C](F)F + [CH2]C=CBr | 354.1 |
| C-C | [CH2]C(F)(F)F + [CH]=CBr | 429.2 |
| C-Br | [CH]=CCC(F)(F)F + [Br] (bromine atom) | 337.4 |
| C-H | FC(F)(F)[CH]C=CBr + [H] (hydrogen atom) | 367.9 |
| C-H | FC(F)(F)C[C]=CBr + [H] (hydrogen atom) | 454.1 |
| C-H | FC(F)(F)CC=[C]Br + [H] (hydrogen atom) | 457.1 |

CCN=C=S

| bond | radicals formed | enthalpy of homolysis (kJ/mol) |
| --- | --- | --- |
| C-C | [CH3] (methyl radical) + [CH2]N=C=S | 339.4 |
| C-N | [CH2]C (ethyl radical) + [N]=C=S | 309.0 |
| C-H | [CH2]CN=C=S + [H] (hydrogen atom) | 429.8 |
| C-H | C[CH]N=C=S + [H] (hydrogen atom) | 372.4 |

CC(C)c1cccnc1O

| bond | radicals formed | enthalpy of homolysis (kJ/mol) |
| --- | --- | --- |
| C-C | [CH3] (methyl radical) + C[CH]c1cccnc1O | 315.8 |
| C-C | C[CH]C (isopropyl radical) + Oc1[c]cccn1 | 429.6 |
| C-O | CC(C)c1[c]nccc1 + [OH] (hydroxyl radical) | 475.4 |
| C-H | [CH2]C(C)c1cccnc1O + [H] (hydrogen atom) | 423.0 |
| C-H | C[C](C)c1cccnc1O + [H] (hydrogen atom) | 370.2 |
| C-H | CC(C)c1[c]ccnc1O + [H] (hydrogen atom) | 468.5 |
| C-H | CC(C)c1c[c]cnc1O + [H] (hydrogen atom) | 478.9 |
| C-H | CC(C)c1cc[c]nc1O + [H] (hydrogen atom) | 453.5 |
| O-H | CC(C)c1cccnc1[O] + [H] (hydrogen atom) | 395.1 |

C[Si](C)(C)C[SiH2]c1ccc(F)cc1

| bond | radicals formed | enthalpy of homolysis (kJ/mol) |
| --- | --- | --- |
| C-Si | [CH3] (methyl radical) + C[Si](C)C[SiH2]c1ccc(F)cc1 | 386.8 |
| C-Si | C[Si](C)C + [CH2][SiH2]c1ccc(F)cc1 | 394.1 |
| C-Si | [CH2][Si](C)(C)C + Fc1ccc([SiH2])cc1 | 374.5 |
| C-Si | C[Si](C)(C)C[SiH2] + Fc1cc[c]cc1 | 423.3 |
| C-F | C[Si](C)(C)C[SiH2]c1cc[c]cc1 + [F] (fluorine atom) | 529.4 |
| C-H | [CH2][Si](C)(C)C[SiH2]c1ccc(F)cc1 + [H] (hydrogen atom) | 424.1 |
| C-H | C[Si](C)(C)[CH][SiH2]c1ccc(F)cc1 + [H] (hydrogen atom) | 414.4 |
| Si-H | C[Si](C)(C)C[SiH]c1ccc(F)cc1 + [H] (hydrogen atom) | 380.9 |
| C-H | C[Si](C)(C)C[SiH2]c1[c]cc(F)cc1 + [H] (hydrogen atom) | 465.7 |
| C-H | C[Si](C)(C)C[SiH2]c1c[c]c(F)cc1 + [H] (hydrogen atom) | 480.5 |

CC(=O)C1CC1=O

| bond | radicals formed | enthalpy of homolysis (kJ/mol) |
| --- | --- | --- |
| C-C | [CH3] (methyl radical) + O=[C]C1CC1=O | 359.9 |
| C-H | [CH2]C(=O)C1CC1=O + [H] (hydrogen atom) | 404.1 |

C#CCNC(=O)C(N)C(=O)OC

| bond | radicals formed | enthalpy of homolysis (kJ/mol) |
| --- | --- | --- |
| C-C | [C]#C + [CH2]NC(=O)C(N)C(=O)OC | 483.8 |
| C-N | C#C[CH2] + COC(=O)C(N)C([NH])=O | 358.4 |
| C-N | C#CC[NH] + COC(=O)C(N)[C]=O | 415.4 |
| C-C | C#CCN[C]=O + COC(=O)[CH]N | 290.2 |
| C-N | C#CCNC(=O)[CH]C(=O)OC + [NH2] (amino radical) | 329.7 |
| C-C | C#CCNC(=O)[CH]N + CO[C]=O | 324.5 |
| C-O | C#CCNC(=O)C(N)[C]=O + C[O] (methoxy radical) | 424.0 |
| C-O | C#CCNC(=O)C(N)C([O])=O + [CH3] (methyl radical) | 371.4 |
| C-H | [C]#CCNC(=O)C(N)C(=O)OC + [H] (hydrogen atom) | 559.5 |
| C-H | C#C[CH]NC(=O)C(N)C(=O)OC + [H] (hydrogen atom) | 342.9 |
| N-H | C#CC[N]C(=O)C(N)C(=O)OC + [H] (hydrogen atom) | 463.7 |
| C-H | C#CCNC(=O)[C](N)C(=O)OC + [H] (hydrogen atom) | 298.0 |
| N-H | C#CCNC(=O)C([NH])C(=O)OC + [H] (hydrogen atom) | 427.2 |
| C-H | C#CCNC(=O)C(N)C(=O)O[CH2] + [H] (hydrogen atom) | 418.6 |

NC(=O)CNCC(=O)O

| bond | radicals formed | enthalpy of homolysis (kJ/mol) |
| --- | --- | --- |
| C-N | [NH2] (amino radical) + O=[C]CNCC(=O)O | 420.3 |
| C-C | N[C]=O + [CH2]NCC(=O)O | 341.8 |
| C-N | [CH2]C(N)=O + [NH]CC(=O)O | 340.9 |
| C-N | [NH]CC(N)=O + [CH2]C(=O)O | 328.3 |
| C-C | [CH2]NCC(N)=O + O=[C]O | 359.8 |
| C-O | NC(=O)CNC[C]=O + [OH] (hydroxyl radical) | 457.8 |
| N-H | [NH]C(=O)CNCC(=O)O + [H] (hydrogen atom) | 480.0 |
| C-H | NC(=O)[CH]NCC(=O)O + [H] (hydrogen atom) | 363.5 |
| N-H | NC(=O)C[N]CC(=O)O + [H] (hydrogen atom) | 406.1 |
| C-H | NC(=O)CN[CH]C(=O)O + [H] (hydrogen atom) | 338.1 |

C#CCOCC

| bond | radicals formed | enthalpy of homolysis (kJ/mol) |
| --- | --- | --- |
| C-C | [C]#C + [CH2]OCC | 498.9 |
| C-O | C#C[CH2] + CC[O] | 302.2 |
| C-O | C#CC[O] + [CH2]C (ethyl radical) | 364.1 |
| C-C | C#CCO[CH2] + [CH3] (methyl radical) | 368.8 |
| C-H | [C]#CCOCC + [H] (hydrogen atom) | 556.2 |
| C-H | C#C[CH]OCC + [H] (hydrogen atom) | 356.8 |
| C-H | C#CCO[CH]C + [H] (hydrogen atom) | 400.0 |
| C-H | C#CCOC[CH2] + [H] (hydrogen atom) | 429.2 |